**Electron affinities of radicals, computed (isolated molecules, 298.15 K, from a machine-learned potential, ±2 kJ/mol)**

radical: anion | electron affinity (kJ/mol)
COC1CCC([NH])C(C(C)C)C1: COC1CCC([NH-])C(C(C)C)C1 | 103
CP(C)CC([NH])(O)c1ccco1: CP(C)CC([NH-])(O)c1ccco1 | 180
[O]CCC1CN1C1CO1: [O-]CCC1CN1C1CO1 | 194
COC(=O)[CH]C(O)CC=O: COC(=O)[CH-]C(O)CC=O | 217
COC(=O)CC(O)[CH]C=O: COC(=O)CC(O)[CH-]C=O | 228
C[Si](C)(C)CC([NH])(C#N)C(N)=O: C[Si](C)(C)CC([NH-])(C#N)C(N)=O | 235
[O]N=CC=O: O=CC=N[O-] | 241
N#Cc1cccc(C=CCC[O])c1: N#Cc1cccc(C=CCC[O-])c1 | 246
CP(C)CC(N)([O])c1ccco1: CP(C)CC(N)([O-])c1ccco1 | 248
[O]c1cc(Br)n[nH]1: [O-]c1cc(Br)n[nH]1 | 254
COC(=O)CC([O])CC=O: COC(=O)CC([O-])CC=O | 258
OC1=CC(Br)=N[N]1: Oc1cc(Br)n[n-]1 | 292
N=C([O])Cc1ccc(Cl)cc1: N=C([O-])Cc1ccc(Cl)cc1 | 305
C[Si](C)(C)CC(N)(C#N)C([NH])=O: C[Si](C)(C)CC(N)(C#N)C([NH-])=O | 365